Binding of pairs of molecules (computed, gas phase, best geometry found, against the relaxed molecules far apart, ±0.4 kJ/mol)

pair: interaction energy (kJ/mol); closest contact
C[C@@H](F)C#N with chloromethane, CCl: -20; N···H 2.48 Å

14
C[C@@H](F)C#N and CCl, interaction energy -20 kJ/mol
C 0.3797 -0.6828 -1.9931
C 1.1397 -0.9414 -0.7142
F 2.3650 -1.5121 -1.0045
C 1.3802 0.3035 0.0382
N 1.5384 1.2884 0.6214
H -0.5845 -0.2363 -1.7608
H 0.2235 -1.6267 -2.5087
H 0.9442 -0.0093 -2.6328
H 0.6004 -1.6267 -0.0626
C -1.5718 1.1345 2.0940
Cl -1.8471 -0.2909 1.0564
H -1.5981 0.8044 3.1253
H -0.6035 1.5506 1.8431
H -2.3661 1.8445 1.8983